## Computed geometry and vibrations of N#C[C@@H]1C[C@H]1/C=C/CF, C7H8FN (gas phase, Å, at the energy minimum)

17
N#C[C@@H]1C[C@H]1/C=C/CF C7H8FN
H -0.723 -3.609 -0.211
F -2.016 -2.667 -1.413
C -0.507 -1.483 -0.047
H 1.177 -0.873 -1.119
C -0.270 1.303 1.231
H -1.270 0.900 1.229
H -1.194 -1.290 0.768
H -0.021 -2.821 -1.644
C 0.786 0.594 0.450
H -0.466 1.821 -0.920
H 1.796 0.691 0.825
H 0.027 1.811 2.134
C -0.748 -2.719 -0.839
C 0.203 1.896 -0.077
N 1.698 4.017 -0.017
C 1.024 3.076 -0.051
C 0.501 -0.648 -0.300

Harmonic vibrations (cm^-1): 38, 94, 114, 122, 184, 236, 325, 388, 419, 517, 534, 616, 796, 816, 870, 910, 933, 982, 998, 1039, 1069, 1089, 1092, 1115, 1152, 1163, 1232, 1261, 1318, 1335, 1342, 1415, 1438, 1502, 1517, 1726, 2291, 3060, 3115, 3146, 3162, 3168, 3172, 3196, 3258
Zero-point energy: 354.5 kJ/mol
Entropy at 298.15 K (vibrations below 60 cm^-1 counted as 60): 396.9 J/(mol K)
Rotational constants (GHz): 5.475, 0.577, 0.573